Reaction energies, calculated (gas phase, 298.15 K, ±0.7 kcal/mol)

reaction,type,reaction enthalpy (kcal/mol)
C=Cc1ccc(C#N)c([N+](=O)[O-])c1 + C (methane) ⇌ C#N (hydrogen cyanide) + C=Cc1ccc(C)c([N+](=O)[O-])c1,exchange of groups with methane,3.9
C=CCC(=O)c1cccc(OC)c1 + C#N (hydrogen cyanide) ⇌ C=CCC(O)(C#N)c1cccc(OC)c1,addition of hydrogen cyanide to the carbonyl group,-9.4
CC(=O)CC1CC(=O)OC1=O + ClCl (chlorine) ⇌ CC(=O)CC1C(=O)OC(=O)C1Cl + Cl (hydrogen chloride),chlorination of a saturated carbon,-24.7
CC(=O)OC(C)CC[N+](=O)[O-] + ClCl (chlorine) ⇌ CC(=O)OC(C)C(Cl)C[N+](=O)[O-] + Cl (hydrogen chloride),chlorination of a saturated carbon,-27.3
CC#CC1C=C(CO)C1 + C (methane) ⇌ C#CC1C=C(CO)C1 + CC (ethane),exchange of groups with methane,6.6
CS(=O)(=O)c1cccc(C=CCC(N)=O)c1 + Br (hydrogen bromide) ⇌ CS(=O)(=O)c1cccc(CC(Br)CC(N)=O)c1,addition of hydrogen bromide to the C=C bond,-17.7
CSCOC(=O)C(N)OC(C)=O + C (methane) ⇌ CC (ethane) + CSCOC(=O)C(N)OC=O,exchange of groups with methane,11.9
NC(=O)CB(O)O + O (water) ⇌ N (ammonia) + O=C(O)CB(O)O,hydrolysis of the C(=O)-N bond,2.2